Geometry, computed (gas phase, Å, at the energy minimum):

41
C13H20N4O3S
N -1.324 -0.455 4.157
C -1.036 0.259 3.024
H 1.644 -3.372 -0.184
C 2.324 1.469 0.576
H 3.134 0.749 0.619
C -1.899 0.329 -2.623
C -0.687 -0.270 -0.481
O 2.629 1.391 -1.977
C -0.347 -2.611 -0.004
N -0.522 0.270 0.880
H 1.849 -1.048 0.417
H -0.907 -3.530 -0.159
O -1.177 -1.584 -0.547
C -1.194 0.404 5.136
H -2.651 1.000 -3.039
C 0.492 -0.392 -2.713
H -0.659 0.277 -4.388
H -0.228 -2.462 1.070
C -0.742 1.568 3.321
H 0.890 -2.988 -1.723
H 1.456 -0.273 -3.206
H -2.691 0.361 -0.602
C -1.766 0.597 -1.130
H -0.251 1.562 -3.263
C 1.635 -1.267 -0.631
H -2.252 -0.693 -2.777
S 1.554 1.419 -1.020
H -0.513 2.412 2.698
H 0.171 -1.424 -2.854
H 1.580 1.307 1.349
H 2.579 -1.236 -1.178
H -1.521 1.642 -0.955
N -1.123 -0.368 1.766
C 0.692 -0.192 -1.199
H 2.721 2.481 0.623
O 0.611 2.502 -1.069
C -0.564 0.520 -3.329
H -1.337 0.193 6.181
C 1.001 -2.652 -0.692
H -0.724 2.465 5.241
N -0.848 1.641 4.683
SMILES: CS(=O)(=O)[C@]12CCCC[C@@]1(/N=N/c1c[nH]cn1)OCCC2

28
C9H14N2O2S
H 0.418 -2.176 2.500
H -0.687 -3.358 -1.874
H -0.836 -0.944 2.370
H -0.058 -1.168 -2.303
C 0.035 -1.527 0.498
C -1.247 -2.659 -1.256
C 0.117 0.805 -0.661
H -2.301 -2.897 -1.381
H -1.707 -2.725 0.868
H 1.045 -1.688 0.104
H -1.759 -0.743 -2.229
N 1.567 5.076 0.701
H 1.147 0.592 -0.950
N 1.238 3.281 -0.742
H -0.353 1.376 -1.460
H -1.598 -0.182 0.120
C -0.947 -1.204 -1.669
O 0.137 1.645 0.522
C 0.146 -1.253 1.988
H 2.192 5.100 -1.270
H 0.893 0.527 1.947
C -0.653 -0.456 -0.361
O 1.144 -0.314 2.337
H -0.300 -3.688 0.451
S 0.787 3.965 1.655
C -0.826 -2.762 0.222
C 1.705 4.542 -0.485
C 0.703 2.835 0.357
SMILES: OC[C@H]1CCC[C@@H]1COc1ncns1

14
C4H6Cl2O2
H 0.800 -1.623 -2.348
H 2.475 -1.576 -1.730
H 0.376 -0.114 1.773
C 1.536 -1.041 -1.802
Cl -2.024 1.184 2.930
C -0.062 -0.202 -0.333
H -2.063 1.304 0.592
C -1.273 1.194 1.325
O 1.104 -0.842 -0.448
C -0.485 -0.078 1.110
H -1.129 -0.929 1.338
O -0.712 0.195 -1.265
H 1.673 -0.082 -2.293
Cl -0.215 2.608 1.151
SMILES: COC(=O)CC(Cl)Cl

26
C10H14O2
H -0.970 -0.401 1.680
C -0.733 -1.058 0.849
H 1.583 1.835 -2.601
C -0.743 3.603 -1.319
H 3.023 1.325 -1.683
H -1.189 -3.673 3.598
H 0.593 -3.754 4.079
C -0.379 -0.526 -0.320
C -0.153 -3.483 3.347
H 1.230 -2.754 1.958
H -0.596 -3.073 0.195
C 1.218 1.345 -0.563
H -1.616 2.660 -2.999
H -0.989 4.585 -1.688
C 0.185 -2.940 2.180
H -1.805 -2.801 1.449
C 1.966 1.145 -1.850
O 1.735 1.764 0.446
C -0.265 0.947 -0.544
H -0.740 1.495 0.272
O -0.901 1.235 -1.783
H -0.136 -1.161 -1.165
C -0.799 -2.531 1.121
H 1.806 0.135 -2.228
C -1.101 2.550 -2.056
H -0.224 3.531 -0.376
SMILES: C=CC/C=C/[C@H](OC=C)C(C)=O